Bond strengths of N=C(C[SiH3])OCO, calculated (gas phase, 298.15 K, ±0.4 kcal/mol)

bond: radicals formed, bond dissociation enthalpy (kcal/mol)
- O-H: N=C(C[SiH3])OC[O] + [H], 108.4
- C-O: [CH2]OC(=N)C[SiH3] + [OH], 102.0
- N-H: [N]=C(C[SiH3])OCO + [H], 100.0
- C-O: N=[C]C[SiH3] + [O]CO, 98.0
- C-H: N=C(C[SiH3])O[CH]O + [H], 97.5
- C-C: N=[C]OCO + [CH2][SiH3], 93.9
- C-H: N=C([CH][SiH3])OCO + [H], 93.7
- Si-H: N=C(C[SiH2])OCO + [H], 93.0
- C-O: N=C([O])C[SiH3] + [CH2]O, 84.5
- C-Si: [CH2]C(=N)OCO + [SiH3], 81.3